Calculated conformers (gas phase, atoms numbered as in the SMILES, hydrogens last, machine-learned potential, ±0.004 eV):

**CC(=O)c1cocc1N(C)C**

conformer: shape | energy above the lowest (eV)
- 1: C1-C2-C4-C5 -2°; C7-C8-N9-C10 124° | 0.000
- 2: C1-C2-C4-C5 148°; C7-C8-N9-C10 -8° | 0.046
- 3: C1-C2-C4-C5 0°; C7-C8-N9-C10 115° | 0.064

**C#CO[C@@]1(/N=N/c2ccc(OC(F)(F)F)c(C#C)c2)CN1**

- 1: C2-O3-C4-N5 69°; O3-C4-N5-N6 -164°; N5-N6-C7-C8 -176°; C9-C10-O11-C12 82°; C10-O11-C12-F13 53° | 0.000
- 2: C2-O3-C4-N5 -70°; O3-C4-N5-N6 -161°; N5-N6-C7-C8 1°; C9-C10-O11-C12 -2°; C10-O11-C12-F13 -179° | 0.009
- 3: C2-O3-C4-N5 -70°; O3-C4-N5-N6 -161°; N5-N6-C7-C8 179°; C9-C10-O11-C12 -81°; C10-O11-C12-F13 67° | 0.010
- 4: C2-O3-C4-N5 -70°; O3-C4-N5-N6 -160°; N5-N6-C7-C8 -177°; C9-C10-O11-C12 81°; C10-O11-C12-F13 173° | 0.010

**C#CCNS(=O)(=O)CC(=O)O**

- 1: C2-C3-N4-S5 -79°; C3-N4-S5-O6 -37°; N4-S5-C8-C9 58°; S5-C8-C9-O10 -28°; C8-C9-O11-H18 178°; hydrogen bond N4-H···O10 2.23 Å | 0.000
- 2: C2-C3-N4-S5 82°; C3-N4-S5-O6 177°; N4-S5-C8-C9 -61°; S5-C8-C9-O10 142°; C8-C9-O11-H18 3°; hydrogen bond O11-H···O6 1.85 Å | 0.076
- 3: C2-C3-N4-S5 -172°; C3-N4-S5-O6 177°; N4-S5-C8-C9 -63°; S5-C8-C9-O10 58°; C8-C9-O11-H18 178° | 0.085
- 4: C2-C3-N4-S5 176°; C3-N4-S5-O6 141°; N4-S5-C8-C9 65°; S5-C8-C9-O10 -21°; C8-C9-O11-H18 178° | 0.137
- 5: C2-C3-N4-S5 179°; C3-N4-S5-O6 -9°; N4-S5-C8-C9 -71°; S5-C8-C9-O10 49°; C8-C9-O11-H18 -179° | 0.138

**CO[C@@H]1C[C@@H](C#Cc2ccsc2)[C@@H](Cl)[C@@H]([N+](=O)[O-])C1**

- 1: C1-O2-C3-C4 -72°; C13-C15-N16-O17 125°; O2 on C3 axial; C6 on C5 equatorial; Cl14 on C13 axial; N16 on C15 equatorial | 0.000
- 2: C1-O2-C3-C4 -163°; C13-C15-N16-O17 127°; O2 on C3 axial; C6 on C5 equatorial; Cl14 on C13 axial; N16 on C15 equatorial | 0.008
- 3: C1-O2-C3-C4 -161°; C13-C15-N16-O17 127°; O2 on C3 axial; C6 on C5 equatorial; Cl14 on C13 axial; N16 on C15 equatorial | 0.011
- 4: C1-O2-C3-C4 -160°; C13-C15-N16-O17 -69°; O2 on C3 equatorial; C6 on C5 axial; Cl14 on C13 equatorial; N16 on C15 axial | 0.219
- 5: C1-O2-C3-C4 -158°; C13-C15-N16-O17 -72°; O2 on C3 equatorial; C6 on C5 axial; Cl14 on C13 equatorial; N16 on C15 axial | 0.219

**CO[C@@H]1C[C@H](C#Cc2ccsc2)[C@H](Cl)[C@@H]([N+](=O)[O-])C1**

- 1: C1-O2-C3-C4 -163°; C13-C15-N16-O17 171°; O2 on C3 equatorial; C6 on C5 equatorial; Cl14 on C13 axial; N16 on C15 axial | 0.000
- 2: C1-O2-C3-C4 -73°; C13-C15-N16-O17 136°; O2 on C3 equatorial; C6 on C5 equatorial; Cl14 on C13 axial; N16 on C15 axial | 0.010
- 3: C1-O2-C3-C4 -161°; C13-C15-N16-O17 64°; O2 on C3 equatorial; C6 on C5 equatorial; Cl14 on C13 axial; N16 on C15 axial | 0.061
- 4: C1-O2-C3-C4 57°; C13-C15-N16-O17 -7°; O2 on C3 equatorial; C6 on C5 equatorial; Cl14 on C13 axial; N16 on C15 axial | 0.097

**CCCC(C)=C=O**

- 1: C1-C2-C3-C4 64°; C2-C3-C4-C5 65° | 0.000
- 2: C1-C2-C3-C4 180°; C2-C3-C4-C5 180° | 0.005
- 3: C1-C2-C3-C4 -178°; C2-C3-C4-C5 66° | 0.010
- 4: C1-C2-C3-C4 58°; C2-C3-C4-C5 -96° | 0.063